Acidities, computed (gas phase, 298.15 K, ±0.5 kcal/mol)

C#CCCC(CC=C)N=O:

ion formed	atom	deprotonation enthalpy (kcal/mol)
[C-]#CCCC(CC=C)N=O	C	372.7

C#CCCC(N=O)P(C)C:

ion formed	atom	deprotonation enthalpy (kcal/mol)
[C-]#CCCC(N=O)P(C)C	C	373.0

C#CCCN=O:

ion formed	atom	deprotonation enthalpy (kcal/mol)
[C-]#CCCN=O	C	374.0

C=C(C)CC(N=O)NC(C)=O:

ion formed	atom	deprotonation enthalpy (kcal/mol)
C=C(C)CC(N=O)[N-]C(C)=O	N	349.5
C=C(C)CC(N=O)NC([CH2-])=O	C	367.7